Enthalpies of homolysis of O=[N+]([O-])C1CC=CCC1 (calculated, gas phase, 298.15 K, from a machine-learned potential, ±0.02 eV):

bond: radicals formed | enthalpy of homolysis (eV)
C-H: O=[N+]([O-])[C]1CC=CCC1 + [H] | 4.057
C-H: O=[N+]([O-])C1[CH]C=CCC1 + [H] | 3.709
C-H: O=[N+]([O-])C1C[C]=CCC1 + [H] | 4.785
C-H: O=[N+]([O-])C1CC=[C]CC1 + [H] | 4.787
C-H: O=[N+]([O-])C1C[CH]C=CC1 + [H] | 3.651
C-H: O=[N+]([O-])C1[CH]CC=CC1 + [H] | 4.350
C-N: O=[N+][O-] + [CH]1CC=CCC1 | 2.717